**Calculated conformers of c1cnnc(Cc2c[nH]c3c2CC[C@H](CCCC2CCCC2)N3)c1 (isolated molecules, atoms numbered as in the SMILES, hydrogens last, ±0.1 kcal/mol)**

conformer: shape | energy above the lowest (kcal/mol)
1: N4-C5-C6-C7 130°; C5-C6-C7-C8 123°; C13-C14-C15-C16 -58°; C14-C15-C16-C17 -175°; C15-C16-C17-C18 -178° | 0.00
2: N4-C5-C6-C7 -135°; C5-C6-C7-C8 -118°; C13-C14-C15-C16 72°; C14-C15-C16-C17 179°; C15-C16-C17-C18 180° | 0.23
3: N4-C5-C6-C7 -142°; C5-C6-C7-C8 -116°; C13-C14-C15-C16 -55°; C14-C15-C16-C17 -170°; C15-C16-C17-C18 -60° | 0.79
4: N4-C5-C6-C7 134°; C5-C6-C7-C8 119°; C13-C14-C15-C16 -178°; C14-C15-C16-C17 -61°; C15-C16-C17-C18 88° | 1.02
5: N4-C5-C6-C7 111°; C5-C6-C7-C8 -32°; C13-C14-C15-C16 -178°; C14-C15-C16-C17 -56°; C15-C16-C17-C18 -58° | 1.57